**Computed geometry (gas phase, Å, at the energy minimum)**

8
C3H2ClNO
Cl -1.611 -2.250 0.679
C -0.041 1.070 -0.002
O -1.071 0.267 0.419
H -0.207 2.128 0.046
C -0.587 -0.977 0.249
N 0.605 -1.059 -0.223
C 0.974 0.274 -0.391
H 1.938 0.547 -0.777

Structure: Clc1ncco1

26
C8H13FO4
C -1.642 -1.438 1.611
C -0.300 1.549 -0.099
H 1.715 1.900 0.584
H -0.463 -3.200 1.993
C -0.861 2.808 0.520
H -0.375 3.010 1.474
H 2.642 -1.407 -2.561
H 1.400 2.367 -1.098
O -0.480 0.430 0.799
C -0.432 -2.310 1.367
O 1.151 -0.118 -1.909
H 1.326 -2.167 -1.640
H 1.021 -1.574 -3.295
C 1.199 1.620 -0.331
C 1.745 0.288 -0.779
H -0.818 1.311 -1.026
H -0.689 3.656 -0.143
H -1.628 -1.110 2.652
O 2.590 -0.344 -0.200
H 0.496 -1.768 1.533
H -2.561 -1.990 1.431
O -2.583 0.139 0.050
C 1.572 -1.407 -2.377
C -1.656 -0.217 0.727
F -0.438 -2.731 0.041
H -1.931 2.705 0.677

Structure: COC(=O)C[C@H](C)OC(=O)CCF

21
C7H11NO2
C -1.543 -0.404 -1.589
H 0.774 -1.891 -1.531
C 0.195 -1.913 -0.606
O -1.150 2.603 -0.433
H 1.001 0.628 -1.259
N 0.652 2.148 1.018
C 1.238 0.819 0.941
C -0.567 -0.604 -0.433
H -1.003 -0.381 -2.538
H -2.253 -1.228 -1.628
C 0.917 -0.067 2.115
H 0.885 -2.108 0.214
H -2.090 0.530 -1.489
H 1.407 -1.055 2.116
C -0.237 1.947 -0.013
O 0.194 0.268 3.020
C 0.387 0.579 -0.358
H 2.318 0.811 0.777
H -1.141 -0.642 0.499
H -0.497 -2.752 -0.665
H 0.515 2.710 1.843

Structure: CC(C)[C@H]1C(=O)N[C@H]1C=O

34
C11H21NO
H 1.753 2.259 1.105
O -1.567 -1.256 0.409
H 0.895 -0.144 1.379
H 1.570 -2.267 1.921
C 1.029 -2.687 1.067
H 0.097 3.684 0.356
C -1.607 1.769 -1.538
C -1.304 -1.852 1.667
H 0.308 2.581 -2.128
H -0.358 -3.619 2.428
C -1.260 0.299 -1.313
H -0.861 3.767 -1.589
C 1.445 2.207 0.058
H -1.173 0.724 0.794
H 2.155 -1.652 -0.421
C 1.117 -1.687 -0.086
H -2.155 -0.289 -1.516
H -0.846 -3.692 0.741
H 2.167 2.800 -0.523
H 0.523 -2.037 -0.934
H -2.021 1.878 -2.544
H -2.266 -2.177 2.067
C -0.470 2.770 -1.379
H -0.509 -0.033 -2.034
H -2.397 2.046 -0.837
N 0.097 2.752 -0.029
H 2.594 0.473 -0.288
H 1.363 0.714 -1.493
C 0.683 -0.264 0.310
H 1.556 -3.603 0.791
C -0.387 -3.049 1.495
H -0.888 -1.120 2.366
C 1.550 0.767 -0.418
C -0.838 -0.062 0.115

Structure: C1CC[C@H]2CCNCCC[C@H]2OC1

18
C6H11N
H -1.457 -1.802 -0.174
H 0.858 -2.700 -0.047
H -1.968 0.159 -1.613
C 0.572 1.604 2.187
H -0.184 1.715 2.963
C 0.142 0.572 1.233
H 0.180 -2.911 -1.667
H -0.342 0.085 -2.293
N 0.821 2.923 1.604
H 1.349 -1.622 -1.354
H 1.526 2.841 0.883
H 1.483 1.278 2.687
H -0.018 3.243 1.136
C -0.217 -0.244 0.417
C 0.510 -2.176 -0.934
C -1.141 -0.507 -1.849
H -1.479 -1.236 -2.585
C -0.634 -1.220 -0.595

Structure: CC(C)C#CCN

21
C6H6F3N3O3
C -0.547 -0.481 0.586
H -1.663 -0.425 -1.257
F -1.407 0.172 2.687
N 2.107 -1.630 -2.433
C -0.985 -1.099 -0.736
F -2.723 0.354 0.992
H 2.099 2.511 0.170
N 1.438 -1.271 -1.281
N 1.328 -1.911 -3.362
C -1.739 -0.377 1.521
H 0.189 -1.104 1.089
C 0.187 -1.362 -1.607
C 1.576 2.479 1.122
F -2.238 -1.593 1.776
O -0.000 -1.746 -2.857
C 0.064 0.893 0.347
H -1.507 -2.039 -0.561
H 2.270 2.568 1.949
O 0.947 1.199 1.290
H 0.831 3.269 1.153
O -0.226 1.594 -0.587

Structure: COC(=O)[C@H](Cc1nnno1)C(F)(F)F